## Effects of one substituent (calculated, gas phase, 298.15 K, ±2 kJ/mol)

### Bond dissociation enthalpy

| substituent | molecule | product | bond dissociation enthalpy (kJ/mol) |
| --- | --- | --- | --- |
| methoxycarbonyl | C#CCCc1cccc(C(=O)OC)c1 | C#CC[CH]c1cccc(C(=O)OC)c1 + [H] | 374 |
| formyl | C#CCCc1cccc(C=O)c1 | C#CC[CH]c1cccc(C=O)c1 + [H] | 375 |
| chloro | C#CCCc1cccc(Cl)c1 | C#CC[CH]c1cccc(Cl)c1 + [H] | 375 |
| methylsulfonyl | C#CCCc1cccc(S(C)(=O)=O)c1 | C#CC[CH]c1cccc(S(C)(=O)=O)c1 + [H] | 375 |
| vinyl | C#CCCc1cccc(C=C)c1 | C#CC[CH]c1cccc(C=C)c1 + [H] | 375 |
| acetyl | C#CCCc1cccc(C(C)=O)c1 | C#CC[CH]c1cccc(C(C)=O)c1 + [H] | 376 |
| cyclopropyl | C#CCCc1cccc(C2CC2)c1 | C#CC[CH]c1cccc(C2CC2)c1 + [H] | 376 |
| bromo | C#CCCc1cccc(Br)c1 | C#CC[CH]c1cccc(Br)c1 + [H] | 376 |

### Imine formation with methylamine with CN

| substituent | molecule | product | reaction enthalpy (kJ/mol) |
| --- | --- | --- | --- |
| trifluoromethyl | O=C(CO)c1cccc(C(F)(F)F)c1 | CN=C(CO)c1cccc(C(F)(F)F)c1 + O | -3 |
| fluoro | O=C(CO)c1cccc(F)c1 | CN=C(CO)c1cccc(F)c1 + O | -2 |
| vinyl | C=Cc1cccc(C(=O)CO)c1 | C=Cc1cccc(C(CO)=NC)c1 + O | -2 |
| mercapto | O=C(CO)c1cccc(S)c1 | CN=C(CO)c1cccc(S)c1 + O | -1 |
| amino | Nc1cccc(C(=O)CO)c1 | CN=C(CO)c1cccc(N)c1 + O | 0 |
| methylthio | CSc1cccc(C(=O)CO)c1 | CN=C(CO)c1cccc(SC)c1 + O | 0 |
| aminomethyl | NCc1cccc(C(=O)CO)c1 | CN=C(CO)c1cccc(CN)c1 + O | 0 |
| isopropyl | CC(C)c1cccc(C(=O)CO)c1 | CN=C(CO)c1cccc(C(C)C)c1 + O | 22 |

### Proton affinity

| substituent | molecule | product | proton affinity (kJ/mol) |
| --- | --- | --- | --- |
| trifluoromethyl | FC(F)(F)c1nccc(Br)n1 | FC(F)(F)c1nccc(Br)[nH+]1 | 836 |
| carboxy | O=C(O)c1nccc(Br)n1 | O=C(O)c1nccc(Br)[nH+]1 | 872 |
| formyl | O=Cc1nccc(Br)n1 | O=Cc1nccc(Br)[nH+]1 | 873 |
| vinyl | C=Cc1nccc(Br)n1 | C=Cc1nccc(Br)[nH+]1 | 891 |
| methylthio | CSc1nccc(Br)n1 | CSc1nccc(Br)[nH+]1 | 893 |
| amino | Nc1nccc(Br)n1 | Nc1nccc(Br)[nH+]1 | 893 |
| hydroxymethyl | OCc1nccc(Br)n1 | OCc1nccc(Br)[nH+]1 | 901 |
| benzyl | Brc1ccnc(Cc2ccccc2)n1 | Brc1ccnc(Cc2ccccc2)[nH+]1 | 916 |